A relaxed molecule, calculated positions (Å). Atoms in the order of the SMILES, hydrogens last

**C#CCN(C#C)C(=O)O**

Double bond: C7=O8
Triple bonds: C1#C2, C5#C6

Angles: C1–C2–C3 180°, C2–C3–N4 112°, C3–N4–C5 119°, C3–N4–C7 118°, C5–N4–C7 123°, N4–C5–C6 176°, N4–C7–O8 124°, N4–C7–O9 111°, O8–C7–O9 125°

atom x y z
C1 0.344 -0.291 2.903
C2 -0.224 -0.479 1.858
C3 -0.912 -0.697 0.587
N4 -0.228 -0.053 -0.534
C5 -0.297 1.292 -0.646
C6 -0.416 2.489 -0.686
C7 0.590 -0.823 -1.329
O8 0.717 -2.016 -1.210
O9 1.211 -0.080 -2.257
H10 0.848 -0.128 3.823
H11 -1.925 -0.301 0.635
H12 -0.956 -1.759 0.359
H13 -0.500 3.544 -0.734
H14 1.747 -0.699 -2.765